Bond strengths (calculated, isolated molecules, 298.15 K, from a machine-learned potential, ±2 kJ/mol)

OCC=NCCl

{"bond": "C-Cl", "radicals_formed": "[CH2]N=CCO + [Cl]", "bond_dissociation_enthalpy_kj_per_mol": 301}
{"bond": "C-N", "radicals_formed": "[N]=CCO + [CH2]Cl", "bond_dissociation_enthalpy_kj_per_mol": 316}
{"bond": "C-H", "radicals_formed": "O[CH]C=NCCl + [H]", "bond_dissociation_enthalpy_kj_per_mol": 326}
{"bond": "C-O", "radicals_formed": "[OH] + [CH2]C=NCCl", "bond_dissociation_enthalpy_kj_per_mol": 342}
{"bond": "C-H", "radicals_formed": "OCC=N[CH]Cl + [H]", "bond_dissociation_enthalpy_kj_per_mol": 359}
{"bond": "C-C", "radicals_formed": "[CH2]O + [CH]=NCCl", "bond_dissociation_enthalpy_kj_per_mol": 377}
{"bond": "C-H", "radicals_formed": "OC[C]=NCCl + [H]", "bond_dissociation_enthalpy_kj_per_mol": 417}
{"bond": "O-H", "radicals_formed": "[O]CC=NCCl + [H]", "bond_dissociation_enthalpy_kj_per_mol": 454}

CN(C)CNc1cccc(S(C)(=O)=O)c1

{"bond": "C-N", "radicals_formed": "[CH2]N(C)C + CS(=O)(=O)c1cccc([NH])c1", "bond_dissociation_enthalpy_kj_per_mol": 294}
{"bond": "C-S", "radicals_formed": "CN(C)CNc1cccc([S](=O)=O)c1 + [CH3]", "bond_dissociation_enthalpy_kj_per_mol": 299}
{"bond": "C-N", "radicals_formed": "C[N]C + [CH2]Nc1cccc(S(C)(=O)=O)c1", "bond_dissociation_enthalpy_kj_per_mol": 311}
{"bond": "C-N", "radicals_formed": "[CH3] + C[N]CNc1cccc(S(C)(=O)=O)c1", "bond_dissociation_enthalpy_kj_per_mol": 334}
{"bond": "C-S", "radicals_formed": "CN(C)CNc1c[c]ccc1 + C[S](=O)=O", "bond_dissociation_enthalpy_kj_per_mol": 352}
{"bond": "N-H", "radicals_formed": "CN(C)C[N]c1cccc(S(C)(=O)=O)c1 + [H]", "bond_dissociation_enthalpy_kj_per_mol": 381}
{"bond": "C-H", "radicals_formed": "CN(C)[CH]Nc1cccc(S(C)(=O)=O)c1 + [H]", "bond_dissociation_enthalpy_kj_per_mol": 381}
{"bond": "C-H", "radicals_formed": "[CH2]N(C)CNc1cccc(S(C)(=O)=O)c1 + [H]", "bond_dissociation_enthalpy_kj_per_mol": 388}
{"bond": "C-N", "radicals_formed": "CN(C)C[NH] + CS(=O)(=O)c1c[c]ccc1", "bond_dissociation_enthalpy_kj_per_mol": 431}
{"bond": "C-H", "radicals_formed": "[CH2]S(=O)(=O)c1cccc(NCN(C)C)c1 + [H]", "bond_dissociation_enthalpy_kj_per_mol": 436}
{"bond": "C-H", "radicals_formed": "CN(C)CNc1c[c]cc(S(C)(=O)=O)c1 + [H]", "bond_dissociation_enthalpy_kj_per_mol": 472}
{"bond": "C-H", "radicals_formed": "CN(C)CNc1[c]ccc(S(C)(=O)=O)c1 + [H]", "bond_dissociation_enthalpy_kj_per_mol": 474}
{"bond": "C-H", "radicals_formed": "CN(C)CNc1[c]c(S(C)(=O)=O)ccc1 + [H]", "bond_dissociation_enthalpy_kj_per_mol": 479}
{"bond": "C-H", "radicals_formed": "CN(C)CNc1cc[c]c(S(C)(=O)=O)c1 + [H]", "bond_dissociation_enthalpy_kj_per_mol": 483}

C#CCc1ncccc1OC

{"bond": "C-O", "radicals_formed": "C#CCc1ncccc1[O] + [CH3]", "bond_dissociation_enthalpy_kj_per_mol": 272}
{"bond": "C-H", "radicals_formed": "C#C[CH]c1ncccc1OC + [H]", "bond_dissociation_enthalpy_kj_per_mol": 340}
{"bond": "C-C", "radicals_formed": "C#C[CH2] + COc1[c]nccc1", "bond_dissociation_enthalpy_kj_per_mol": 358}
{"bond": "C-H", "radicals_formed": "C#CCc1ncccc1O[CH2] + [H]", "bond_dissociation_enthalpy_kj_per_mol": 409}
{"bond": "C-O", "radicals_formed": "C#CCc1[c]cccn1 + C[O]", "bond_dissociation_enthalpy_kj_per_mol": 423}
{"bond": "C-H", "radicals_formed": "C#CCc1n[c]ccc1OC + [H]", "bond_dissociation_enthalpy_kj_per_mol": 455}
{"bond": "C-C", "radicals_formed": "[C]#C + [CH2]c1ncccc1OC", "bond_dissociation_enthalpy_kj_per_mol": 469}
{"bond": "C-H", "radicals_formed": "C#CCc1ncc[c]c1OC + [H]", "bond_dissociation_enthalpy_kj_per_mol": 469}
{"bond": "C-H", "radicals_formed": "C#CCc1nc[c]cc1OC + [H]", "bond_dissociation_enthalpy_kj_per_mol": 472}
{"bond": "C-H", "radicals_formed": "[C]#CCc1ncccc1OC + [H]", "bond_dissociation_enthalpy_kj_per_mol": 557}

COC(=O)c1cocc1SC

{"bond": "C-S", "radicals_formed": "COC(=O)c1cocc1[S] + [CH3]", "bond_dissociation_enthalpy_kj_per_mol": 283}
{"bond": "C-O", "radicals_formed": "[CH3] + CSc1cocc1C([O])=O", "bond_dissociation_enthalpy_kj_per_mol": 370}
{"bond": "C-S", "radicals_formed": "COC(=O)c1[c]coc1 + C[S]", "bond_dissociation_enthalpy_kj_per_mol": 390}
{"bond": "C-H", "radicals_formed": "[CH2]Sc1cocc1C(=O)OC + [H]", "bond_dissociation_enthalpy_kj_per_mol": 398}
{"bond": "C-H", "radicals_formed": "[CH2]OC(=O)c1cocc1SC + [H]", "bond_dissociation_enthalpy_kj_per_mol": 415}
{"bond": "C-O", "radicals_formed": "C[O] + CSc1cocc1[C]=O", "bond_dissociation_enthalpy_kj_per_mol": 417}
{"bond": "C-C", "radicals_formed": "CO[C]=O + CSc1[c]coc1", "bond_dissociation_enthalpy_kj_per_mol": 481}
{"bond": "C-H", "radicals_formed": "COC(=O)c1[c]occ1SC + [H]", "bond_dissociation_enthalpy_kj_per_mol": 502}
{"bond": "C-H", "radicals_formed": "COC(=O)c1co[c]c1SC + [H]", "bond_dissociation_enthalpy_kj_per_mol": 508}

C[Si](C)(C)CCCCl

{"bond": "C-Cl", "radicals_formed": "[CH2]CC[Si](C)(C)C + [Cl]", "bond_dissociation_enthalpy_kj_per_mol": 359}
{"bond": "C-C", "radicals_formed": "[CH2]C[Si](C)(C)C + [CH2]Cl", "bond_dissociation_enthalpy_kj_per_mol": 361}
{"bond": "C-C", "radicals_formed": "[CH2][Si](C)(C)C + [CH2]CCl", "bond_dissociation_enthalpy_kj_per_mol": 363}
{"bond": "C-Si", "radicals_formed": "C[Si](C)C + [CH2]CCCl", "bond_dissociation_enthalpy_kj_per_mol": 379}
{"bond": "C-Si", "radicals_formed": "[CH3] + C[Si](C)CCCCl", "bond_dissociation_enthalpy_kj_per_mol": 389}
{"bond": "C-H", "radicals_formed": "C[Si](C)(C)C[CH]CCl + [H]", "bond_dissociation_enthalpy_kj_per_mol": 399}
{"bond": "C-H", "radicals_formed": "C[Si](C)(C)CC[CH]Cl + [H]", "bond_dissociation_enthalpy_kj_per_mol": 409}
{"bond": "C-H", "radicals_formed": "C[Si](C)(C)[CH]CCCl + [H]", "bond_dissociation_enthalpy_kj_per_mol": 409}
{"bond": "C-H", "radicals_formed": "[CH2][Si](C)(C)CCCCl + [H]", "bond_dissociation_enthalpy_kj_per_mol": 424}

CS(=O)(=O)C(F)CCF

{"bond": "C-S", "radicals_formed": "C[S](=O)=O + F[CH]CCF", "bond_dissociation_enthalpy_kj_per_mol": 290}
{"bond": "C-S", "radicals_formed": "[CH3] + O=[S](=O)C(F)CCF", "bond_dissociation_enthalpy_kj_per_mol": 306}
{"bond": "C-C", "radicals_formed": "[CH2]C(F)S(C)(=O)=O + [CH2]F", "bond_dissociation_enthalpy_kj_per_mol": 388}
{"bond": "C-C", "radicals_formed": "CS(=O)(=O)[CH]F + [CH2]CF", "bond_dissociation_enthalpy_kj_per_mol": 398}
{"bond": "C-H", "radicals_formed": "CS(=O)(=O)[C](F)CCF + [H]", "bond_dissociation_enthalpy_kj_per_mol": 419}
{"bond": "C-H", "radicals_formed": "CS(=O)(=O)C(F)C[CH]F + [H]", "bond_dissociation_enthalpy_kj_per_mol": 421}
{"bond": "C-H", "radicals_formed": "CS(=O)(=O)C(F)[CH]CF + [H]", "bond_dissociation_enthalpy_kj_per_mol": 426}
{"bond": "C-H", "radicals_formed": "[CH2]S(=O)(=O)C(F)CCF + [H]", "bond_dissociation_enthalpy_kj_per_mol": 441}
{"bond": "C-F", "radicals_formed": "CS(=O)(=O)[CH]CCF + [F]", "bond_dissociation_enthalpy_kj_per_mol": 462}
{"bond": "C-F", "radicals_formed": "[CH2]CC(F)S(C)(=O)=O + [F]", "bond_dissociation_enthalpy_kj_per_mol": 474}

C=NCC(=O)OC

{"bond": "C-N", "radicals_formed": "C=[N] + [CH2]C(=O)OC", "bond_dissociation_enthalpy_kj_per_mol": 279}
{"bond": "C-C", "radicals_formed": "[CH2]N=C + CO[C]=O", "bond_dissociation_enthalpy_kj_per_mol": 329}
{"bond": "C-H", "radicals_formed": "C=N[CH]C(=O)OC + [H]", "bond_dissociation_enthalpy_kj_per_mol": 352}
{"bond": "C-O", "radicals_formed": "C=NCC([O])=O + [CH3]", "bond_dissociation_enthalpy_kj_per_mol": 368}
{"bond": "C-H", "radicals_formed": "[CH]=NCC(=O)OC + [H]", "bond_dissociation_enthalpy_kj_per_mol": 408}
{"bond": "C-H", "radicals_formed": "[CH2]OC(=O)CN=C + [H]", "bond_dissociation_enthalpy_kj_per_mol": 417}
{"bond": "C-O", "radicals_formed": "C=NC[C]=O + C[O]", "bond_dissociation_enthalpy_kj_per_mol": 417}

OCCCc1cccc(CO)c1

{"bond": "C-C", "radicals_formed": "[CH2]CO + [CH2]c1cccc(CO)c1", "bond_dissociation_enthalpy_kj_per_mol": 327}
{"bond": "C-O", "radicals_formed": "[CH2]c1cccc(CCCO)c1 + [OH]", "bond_dissociation_enthalpy_kj_per_mol": 342}
{"bond": "C-H", "radicals_formed": "O[CH]c1cccc(CCCO)c1 + [H]", "bond_dissociation_enthalpy_kj_per_mol": 353}
{"bond": "C-C", "radicals_formed": "[CH2]O + [CH2]Cc1cccc(CO)c1", "bond_dissociation_enthalpy_kj_per_mol": 366}
{"bond": "C-H", "radicals_formed": "OCC[CH]c1cccc(CO)c1 + [H]", "bond_dissociation_enthalpy_kj_per_mol": 369}
{"bond": "C-H", "radicals_formed": "O[CH]CCc1cccc(CO)c1 + [H]", "bond_dissociation_enthalpy_kj_per_mol": 395}
{"bond": "C-O", "radicals_formed": "[OH] + [CH2]CCc1cccc(CO)c1", "bond_dissociation_enthalpy_kj_per_mol": 397}
{"bond": "C-C", "radicals_formed": "OCCCc1c[c]ccc1 + [CH2]O", "bond_dissociation_enthalpy_kj_per_mol": 414}
{"bond": "C-H", "radicals_formed": "OC[CH]Cc1cccc(CO)c1 + [H]", "bond_dissociation_enthalpy_kj_per_mol": 417}
{"bond": "C-C", "radicals_formed": "[CH2]CCO + OCc1c[c]ccc1", "bond_dissociation_enthalpy_kj_per_mol": 433}
{"bond": "O-H", "radicals_formed": "[O]CCCc1cccc(CO)c1 + [H]", "bond_dissociation_enthalpy_kj_per_mol": 439}
{"bond": "O-H", "radicals_formed": "[O]Cc1cccc(CCCO)c1 + [H]", "bond_dissociation_enthalpy_kj_per_mol": 439}
{"bond": "C-H", "radicals_formed": "OCCCc1c[c]cc(CO)c1 + [H]", "bond_dissociation_enthalpy_kj_per_mol": 470}
{"bond": "C-H", "radicals_formed": "OCCCc1[c]ccc(CO)c1 + [H]", "bond_dissociation_enthalpy_kj_per_mol": 471}
{"bond": "C-H", "radicals_formed": "OCCCc1cc[c]c(CO)c1 + [H]", "bond_dissociation_enthalpy_kj_per_mol": 472}
{"bond": "C-H", "radicals_formed": "OCCCc1[c]c(CO)ccc1 + [H]", "bond_dissociation_enthalpy_kj_per_mol": 473}